Enthalpies of isomers of C14H16O3 (computed, gas phase, 298.15 K, from a machine-learned potential, ±0.7 kcal/mol):

isomer: enthalpy above the lowest of these (kcal/mol)
COc1ccc(CC(=O)/C=C(\O)C2CC2)cc1: 0.5
O=C(/C=C(\O)C1CCC1)COc1ccccc1: 0.0